Bond dissociation enthalpy by substituent (calculated, gas phase, 298.15 K, ±2 kJ/mol)

substituent: molecule, product, bond dissociation enthalpy (kJ/mol)
acetamido: C#CCCCCNC(C)=O, C#CCC[CH]CNC(C)=O + [H], 412
hydroxy: C#CCCCCO, C#CCC[CH]CO + [H], 418
isopropenyl: C#CCCCCC(=C)C, C#CCC[CH]CC(=C)C + [H], 415
cyano: C#CCCCCC#N, C#CCC[CH]CC#N + [H], 421
methoxy: C#CCCCCOC, C#CCC[CH]COC + [H], 420
nitro: C#CCCCC[N+](=O)[O-], C#CCC[CH]C[N+](=O)[O-] + [H], 420
aminomethyl: C#CCCCCCN, C#CCC[CH]CCN + [H], 414
fluoromethyl: C#CCCCCCF, C#CCC[CH]CCF + [H], 417
methyl: C#CCCCCC, C#CCC[CH]CC + [H], 415
H: C#CCCCC, C#CCC[CH]C + [H], 413
hydroxymethyl: C#CCCCCCO, C#CCC[CH]CCO + [H], 406
trimethylsilyl: C#CCCCC[Si](C)(C)C, C#CCC[CH]C[Si](C)(C)C + [H], 401
fluoro: C#CCCCCF, C#CCC[CH]CF + [H], 420
benzyl: C#CCCCCCc1ccccc1, C#CCC[CH]CCc1ccccc1 + [H], 412
methylsulfonyl: C#CCCCCS(C)(=O)=O, C#CCC[CH]CS(C)(=O)=O + [H], 412
ethynyl: C#CCCCCC#C, C#CC[CH]CCC#C + [H], 419
carboxy: C#CCCCCC(=O)O, C#CCC[CH]CC(=O)O + [H], 421
methylthio: C#CCCCCSC, C#CCC[CH]CSC + [H], 409
dimethylamino: C#CCCCCN(C)C, C#CCC[CH]CN(C)C + [H], 412

methyl: Cc1cscc1S(C)(=O)=O, Cc1[c]scc1S(C)(=O)=O + [H], 494
H: CS(=O)(=O)c1ccsc1, CS(=O)(=O)c1c[c]sc1 + [H], 494
ethyl: CCc1cscc1S(C)(=O)=O, CCc1[c]scc1S(C)(=O)=O + [H], 492
phenyl: CS(=O)(=O)c1cscc1-c1ccccc1, CS(=O)(=O)c1cs[c]c1-c1ccccc1 + [H], 495
dimethylamino: CN(C)c1cscc1S(C)(=O)=O, CN(C)c1[c]scc1S(C)(=O)=O + [H], 493
aminomethyl: CS(=O)(=O)c1cscc1CN, CS(=O)(=O)c1cs[c]c1CN + [H], 493
trifluoromethyl: CS(=O)(=O)c1cscc1C(F)(F)F, CS(=O)(=O)c1cs[c]c1C(F)(F)F + [H], 499
amino: CS(=O)(=O)c1cscc1N, CS(=O)(=O)c1cs[c]c1N + [H], 497
fluoro: CS(=O)(=O)c1cscc1F, CS(=O)(=O)c1cs[c]c1F + [H], 504
chloro: CS(=O)(=O)c1cscc1Cl, CS(=O)(=O)c1cs[c]c1Cl + [H], 501
methoxycarbonyl: COC(=O)c1cscc1S(C)(=O)=O, COC(=O)c1[c]scc1S(C)(=O)=O + [H], 497
carbamoyl: CS(=O)(=O)c1cscc1C(N)=O, CS(=O)(=O)c1cs[c]c1C(N)=O + [H], 502
acetoxy: CC(=O)Oc1cscc1S(C)(=O)=O, CC(=O)Oc1[c]scc1S(C)(=O)=O + [H], 502
hydroxymethyl: CS(=O)(=O)c1cscc1CO, CS(=O)(=O)c1cs[c]c1CO + [H], 495
nitro: CS(=O)(=O)c1cscc1[N+](=O)[O-], CS(=O)(=O)c1cs[c]c1[N+](=O)[O-] + [H], 504
isopropyl: CC(C)c1cscc1S(C)(=O)=O, CC(C)c1[c]scc1S(C)(=O)=O + [H], 491
cyano: CS(=O)(=O)c1cscc1C#N, CS(=O)(=O)c1cs[c]c1C#N + [H], 500
acetyl: CC(=O)c1cscc1S(C)(=O)=O, CC(=O)c1[c]scc1S(C)(=O)=O + [H], 490
methylsulfonyl: CS(=O)(=O)c1cscc1S(C)(=O)=O, CS(=O)(=O)c1[c]scc1S(C)(=O)=O + [H], 503
methoxy: COc1cscc1S(C)(=O)=O, COc1[c]scc1S(C)(=O)=O + [H], 497

methylsulfonyl: CC(C)c1ncccc1S(C)(=O)=O, CC(C)c1n[c]ccc1S(C)(=O)=O + [H], 448
methylsulfinyl: CC(C)c1ncccc1S(C)=O, CC(C)c1n[c]ccc1S(C)=O + [H], 449
ethynyl: C#Cc1cccnc1C(C)C, C#Cc1cc[c]nc1C(C)C + [H], 448
ethyl: CCc1cccnc1C(C)C, CCc1cc[c]nc1C(C)C + [H], 446
methylthio: CSc1cccnc1C(C)C, CSc1cc[c]nc1C(C)C + [H], 447
methoxy: COc1cccnc1C(C)C, COc1cc[c]nc1C(C)C + [H], 452
bromo: CC(C)c1ncccc1Br, CC(C)c1n[c]ccc1Br + [H], 449
acetyl: CC(=O)c1cccnc1C(C)C, CC(=O)c1cc[c]nc1C(C)C + [H], 446
2-thienyl: CC(C)c1ncccc1-c1cccs1, CC(C)c1n[c]ccc1-c1cccs1 + [H], 447
carboxy: CC(C)c1ncccc1C(=O)O, CC(C)c1n[c]ccc1C(=O)O + [H], 446
phenyl: CC(C)c1ncccc1-c1ccccc1, CC(C)c1n[c]ccc1-c1ccccc1 + [H], 447
H: CC(C)c1ccccn1 (2-isopropylpyridine), CC(C)c1ccc[c]n1 + [H], 447
2-hydroxyethyl: CC(C)c1ncccc1CCO, CC(C)c1n[c]ccc1CCO + [H], 448